Dissociation curves (calculated, isolated molecules, molecules kept rigid in the shapes that they have in contact, zero with the same shapes far apart, ±0.4 kJ/mol):

**COC(=N)CO and hydrogen fluoride, F, N···H**

distance (Å): energy (kJ/mol)
1.29: -12.6
1.49: -48.2
1.69: -55.7
1.89: -51.9
2.09: -44.5
2.39: -32.8
2.69: -23.4
3.19: -13.1
3.69: -7.6
4.69: -2.8
5.69: -1.2
7.69: -0.4

**C=C[C@@H]1C=CC1 and furan, c1ccoc1, C···C**

3.24: -3.9
3.44: -9.8
3.64: -11.2
3.84: -10.4
4.04: -9.0
4.34: -6.8
4.64: -4.9
5.14: -2.8
5.64: -1.6
6.64: -0.6
7.64: -0.3
9.64: -0.1

**C=CC(=O)CF and hydrogen cyanide, C#N, O···H**

1.64: -8.4
1.84: -19.7
2.04: -22.1
2.24: -20.8
2.44: -18.3
2.74: -14.2
3.04: -10.9
3.54: -7.1
4.04: -4.8
5.04: -2.5
6.04: -1.4
8.04: -0.6

**propene, C=CC and N-methylacetamide, CNC(C)=O, C···N**

3.01: -7.7
3.21: -14.8
3.41: -16.5
3.61: -15.6
3.81: -13.7
4.11: -10.6
4.41: -7.9
4.91: -4.8
5.41: -3.0
6.41: -1.3
7.41: -0.7
9.41: -0.2

**CCP and tetrahydrofuran, C1CCOC1, P···O**

2.84: -10.3
3.04: -16.1
3.24: -17.5
3.44: -16.6
3.64: -14.8
3.94: -11.7
4.24: -8.9
4.74: -5.5
5.24: -3.4
6.24: -1.5
7.24: -0.8
9.24: -0.3

**C[SiH2]Br and hydrogen fluoride, F, Br···H**

2.02: -7.0
2.22: -16.9
2.42: -19.0
2.62: -17.8
2.82: -15.4
3.12: -11.5
3.42: -8.3
3.92: -4.7
4.42: -2.7
5.42: -1.0
6.42: -0.4
8.42: -0.1